Calculated reaction enthalpies from bond strengths (isolated molecules, 298.15 K, bond dissociation enthalpies in kcal/mol, from a machine-learned potential, ±0.5 kcal/mol)

COc1cc(C)c(O)[nH]1 + chlorine, ClCl -> chloromethane, CCl + COc1cc(Cl)c(O)[nH]1; broken C-C in COc1cc(C)c(O)[nH]1 109.2, Cl-Cl in chlorine, ClCl 57.8; formed C-Cl in chloromethane, CCl 83.6, C-Cl in COc1cc(Cl)c(O)[nH]1 102.6; ΔH 167.0 - 186.2 = -19.2 kcal/mol